Computed proton affinity by substituent (gas phase, 298.15 K, ±2 kJ/mol):

| substituent | molecule | product | proton affinity (kJ/mol) |
| --- | --- | --- | --- |
| acetyl | CCC(N)C(=O)OCC(C)=O | CCC([NH3+])C(=O)OCC(C)=O | 942 |
| fluoro | CCC(N)C(=O)OCF | CCC([NH3+])C(=O)OCF | 908 |
| ethyl | CCCOC(=O)C(N)CC | CCCOC(=O)C([NH3+])CC | 932 |
| H | CCC(N)C(=O)OC | CCC([NH3+])C(=O)OC | 924 |
| methyl | CCOC(=O)C(N)CC | CCOC(=O)C([NH3+])CC | 930 |
| methoxycarbonyl | CCC(N)C(=O)OCC(=O)OC | CCC([NH3+])C(=O)OCC(=O)OC | 941 |
| methoxy | CCC(N)C(=O)OCOC | CCC([NH3+])C(=O)OCOC | 928 |
| methylthio | CCC(N)C(=O)OCSC | CCC([NH3+])C(=O)OCSC | 928 |